Acidities (calculated, isolated molecules, 298.15 K, from a machine-learned potential, ±2 kJ/mol)

**Oc1cc2ccc(Cl)cc2o1**

ion formed,atom,deprotonation enthalpy (kJ/mol)
[O-]c1cc2ccc(Cl)cc2o1,O,1351.5

**Oc1cc2ccc(F)cc2o1**

ion formed,atom,deprotonation enthalpy (kJ/mol)
[O-]c1cc2ccc(F)cc2o1,O,1361.8

**Oc1cc2ccc(S)cc2o1**

ion formed,atom,deprotonation enthalpy (kJ/mol)
[O-]c1cc2ccc(S)cc2o1,O,1350.6
Oc1cc2ccc([S-])cc2o1,S,1417.1

**Oc1ccc2cc(-c3ccccc3)oc2c1**

ion formed,atom,deprotonation enthalpy (kJ/mol)
[O-]c1ccc2cc(-c3ccccc3)oc2c1,O,1429.3